Proton affinities (computed, gas phase, 298.15 K, from a machine-learned potential, ±2 kJ/mol)

NC1CC(O)C(=O)O1:

ion formed: atom | proton affinity (kJ/mol)
[NH3+]C1CC(O)C(=O)O1: N | 872

NC1CC(S)C(=O)O1:

[NH3+]C1CC(S)C(=O)O1: N | 871
NC1CC([SH2+])C(=O)O1: S | 775

NC1CC([N+](=O)[O-])C(=O)O1:

[NH3+]C1CC([N+](=O)[O-])C(=O)O1: N | 853

NC1CC(c2ccccc2)C(=O)O1:

[NH3+]C1CC(c2ccccc2)C(=O)O1: N | 884

NC1CCC(=O)O1:

[NH3+]C1CCC(=O)O1: N | 851

NCC1CC(Br)C(=O)O1:

[NH3+]CC1CC(Br)C(=O)O1: N | 893
NCC1CC(Br)C(=[OH+])O1: O | 844

NCC1CC(Br)OC1=O:

[NH3+]CC1CC(Br)OC1=O: N | 913

NCC1CC(C(=O)O)OC1=O:

[NH3+]CC1CC(C(=O)O)OC1=O: N | 931

NCC1CC(C(F)(F)F)OC1=O:

[NH3+]CC1CC(C(F)(F)F)OC1=O: N | 910

NCC1CC(C(N)=O)C(=O)O1:

NC(=O)C1CC(C[NH3+])OC1=O: N | 952
NCC1CC(C(N)=O)C(=[OH+])O1: O | 882

NCC1CC(C2CC2)OC1=O:

[NH3+]CC1CC(C2CC2)OC1=O: N | 944

NCC1CC(C=O)OC1=O:

[NH3+]CC1CC(C=O)OC1=O: N | 920
NCC1CC(C=O)[OH+]C1=O: O | 783